# Conformers, calculated (isolated molecules, atoms numbered as in the SMILES, hydrogens last, ±0.4 kJ/mol)

## CC#C[C@H]1CC[C@@H]1N

conformer: shape, relative energy (kJ/mol)
1: C6-C7-N8-H18 -60°, 0.00
2: C6-C7-N8-H18 -173°, 4.58
3: C6-C7-N8-H18 70°, 10.71
4: C6-C7-N8-H18 -167°, 13.33

19
CC#C[C@H]1CC[C@@H]1N conformer 1, 0.00 kJ/mol
C -1.5025 -0.5526 3.3387
C -0.8463 -0.1406 2.1012
C -0.2983 0.2046 1.0814
C 0.3502 0.5668 -0.1652
C 1.8147 0.1378 -0.4320
C 1.4332 -0.0629 -1.9141
C -0.0299 -0.2046 -1.4684
N -1.0536 0.2555 -2.3688
H -0.8503 -1.1979 3.9243
H -1.7597 0.3119 3.9478
H -2.4180 -1.1015 3.1258
H 0.2456 1.6375 -0.3561
H 2.5940 0.8550 -0.1909
H 2.0276 -0.8102 0.0578
H 1.5658 0.8592 -2.4822
H 1.8790 -0.8884 -2.4622
H -0.2380 -1.2415 -1.2027
H -0.9396 1.2414 -2.5659
H -1.9738 0.1306 -1.9683

19
CC#C[C@H]1CC[C@@H]1N conformer 2, 4.58 kJ/mol
C -1.7802 -2.1511 -2.4417
C -1.2836 -1.3024 -1.3618
C -0.8781 -0.6074 -0.4611
C -0.3355 0.2102 0.6103
C 0.4840 -0.4607 1.7431
C 1.3872 0.7917 1.7535
C 0.9054 1.0880 0.3238
N 0.6413 2.4731 -0.0127
H -1.4010 -3.1661 -2.3375
H -2.8677 -2.1930 -2.4334
H -1.4630 -1.7698 -3.4106
H -1.1056 0.8500 1.0430
H -0.0481 -0.7196 2.6539
H 1.0098 -1.3359 1.3671
H 1.0034 1.5501 2.4343
H 2.4534 0.6553 1.9153
H 1.5412 0.5621 -0.3970
H 0.2282 2.5319 -0.9356
H 1.5090 2.9937 -0.0529

19
CC#C[C@H]1CC[C@@H]1N conformer 3, 10.71 kJ/mol
C 0.8383 2.0316 2.9132
C 0.2909 1.3989 1.7161
C -0.1737 0.8862 0.7262
C -0.7032 0.2391 -0.4652
C 0.2204 0.3710 -1.7102
C 0.7964 -1.0234 -1.3854
C -0.4344 -1.2942 -0.4987
N -1.4751 -1.9547 -1.2730
H 1.4706 1.3371 3.4633
H 0.0391 2.3588 3.5759
H 1.4383 2.9013 2.6515
H -1.7467 0.5109 -0.6191
H 0.9081 1.2118 -1.7091
H -0.3633 0.3653 -2.6261
H 1.7065 -0.9561 -0.7933
H 0.9473 -1.7123 -2.2143
H -0.2412 -1.7466 0.4766
H -1.1916 -2.8999 -1.4982
H -2.3266 -2.0247 -0.7300

19
CC#C[C@H]1CC[C@@H]1N conformer 4, 13.33 kJ/mol
C 1.8099 0.9939 3.0096
C 1.3256 0.5224 1.7149
C 0.9380 0.1260 0.6418
C 0.4222 -0.3298 -0.6393
C -0.5093 -1.5714 -0.5323
C -1.7313 -0.6296 -0.6051
C -0.8199 0.4943 -1.1378
N -0.9554 0.6614 -2.5705
H 1.0472 1.5815 3.5172
H 2.6927 1.6189 2.8872
H 2.0748 0.1558 3.6517
H 1.2281 -0.4042 -1.3699
H -0.3946 -2.1738 0.3641
H -0.4229 -2.2134 -1.4070
H -2.1276 -0.3989 0.3808
H -2.5492 -0.9127 -1.2644
H -0.9240 1.4672 -0.6623
H -0.2129 1.2442 -2.9350
H -0.8914 -0.2318 -3.0438

## C=C[C@H](S/C=C\CCl)c1ccc(OC)cc1

1: C1-C2-C3-S4 -113°; C2-C3-S4-C5 63°; C3-S4-C5-C6 147°; C5-C6-C7-Cl8 -126°; C2-C3-C9-C10 -122°, 0.00
2: C1-C2-C3-S4 -113°; C2-C3-S4-C5 61°; C3-S4-C5-C6 150°; C5-C6-C7-Cl8 -131°; C2-C3-C9-C10 -115°, 0.41
3: C1-C2-C3-S4 -115°; C2-C3-S4-C5 58°; C3-S4-C5-C6 -156°; C5-C6-C7-Cl8 125°; C2-C3-C9-C10 -124°, 2.05
4: C1-C2-C3-S4 -109°; C2-C3-S4-C5 -169°; C3-S4-C5-C6 137°; C5-C6-C7-Cl8 -118°; C2-C3-C9-C10 -106°, 2.27
5: C1-C2-C3-S4 -115°; C2-C3-S4-C5 58°; C3-S4-C5-C6 -158°; C5-C6-C7-Cl8 125°; C2-C3-C9-C10 56°, 2.27

## O=CN(CC(F)(F)F)CC(F)(F)F

1: O1-C2-N3-C4 1°; C2-N3-C4-C5 -101°; N3-C4-C5-F6 179°; C2-N3-C9-C10 -91°; N3-C9-C10-F11 60°, 0.00
2: O1-C2-N3-C4 -174°; C2-N3-C4-C5 -80°; N3-C4-C5-F6 -179°; C2-N3-C9-C10 118°; N3-C9-C10-F11 -173°, 11.62

18
O=CN(CC(F)(F)F)CC(F)(F)F conformer 1, 0.00 kJ/mol
O -1.4305 -0.9818 2.1428
C -0.3766 -0.5210 1.7778
N -0.0882 -0.1756 0.4815
C -1.1056 -0.3580 -0.5262
C -0.8774 -1.6128 -1.3405
F -1.8534 -1.7622 -2.2371
F 0.2836 -1.5573 -2.0162
F -0.8376 -2.7040 -0.5824
C 1.1731 0.4407 0.1607
C 1.1138 1.9546 0.2062
F 0.7592 2.3941 1.4149
F 0.2316 2.4455 -0.6717
F 2.3085 2.4707 -0.0853
H 0.4669 -0.3324 2.4559
H -1.1390 0.4875 -1.2088
H -2.0641 -0.4612 -0.0229
H 1.5084 0.1441 -0.8298
H 1.9274 0.1291 0.8812

18
O=CN(CC(F)(F)F)CC(F)(F)F conformer 2, 11.62 kJ/mol
O -1.1465 -1.7928 -1.8833
C -0.1258 -1.3423 -1.4210
N -0.0540 -0.1986 -0.6610
C 1.2386 0.3185 -0.2736
C 1.8540 -0.4082 0.9090
F 3.0293 0.1534 1.2072
F 1.0908 -0.3719 1.9933
F 2.0827 -1.6949 0.6214
C -1.2405 0.6145 -0.5493
C -1.7691 0.7458 0.8617
F -2.9433 1.3833 0.8374
F -1.9482 -0.4323 1.4470
F -0.9449 1.4659 1.6359
H 0.8559 -1.8094 -1.5665
H 1.1426 1.3650 0.0028
H 1.9568 0.2437 -1.0906
H -1.0640 1.6230 -0.9248
H -2.0146 0.1375 -1.1457

## C[Si](C)(C)c1[nH]nc2c1[C@H](C(N)=O)C[C@H](N(N)CN)C[C@H]2C=O

1: C1-Si2-C5-N6 -99°; C9-C10-C11-N12 -43°; C10-C11-N12-H35 176°; C14-C15-N16-N17 -52°; C15-N16-N17-H40 36°, 0.00
2: C1-Si2-C5-N6 -130°; C9-C10-C11-N12 -28°; C10-C11-N12-H35 177°; C14-C15-N16-N17 169°; C15-N16-N17-H40 41°, 3.24
3: C1-Si2-C5-N6 -120°; C9-C10-C11-N12 -31°; C10-C11-N12-H35 16°; C14-C15-N16-N17 74°; C15-N16-N17-H40 153°, 4.79
4: C1-Si2-C5-N6 -4°; C9-C10-C11-N12 -149°; C10-C11-N12-H35 29°; C14-C15-N16-N17 -159°; C15-N16-N17-H40 -80°, 5.06
5: C1-Si2-C5-N6 11°; C9-C10-C11-N12 -54°; C10-C11-N12-H35 175°; C14-C15-N16-N17 -61°; C15-N16-N17-H40 -149°, 8.62

## C[Si](C)(C)c1[nH]nc2c1[C@H](C(N)=O)C[C@H](N(N)CN)C[C@@H]2C=O

1: C1-Si2-C5-N6 37°; C9-C10-C11-N12 -8°; C10-C11-N12-H35 -16°; C14-C15-N16-N17 60°; C15-N16-N17-H40 32°; hydrogen bond N17-H···O13 2.12 Å, 0.00
2: C1-Si2-C5-N6 2°; C9-C10-C11-N12 -147°; C10-C11-N12-H35 178°; C14-C15-N16-N17 -73°; C15-N16-N17-H40 -82°, 0.24
3: C1-Si2-C5-N6 137°; C9-C10-C11-N12 -51°; C10-C11-N12-H35 -178°; C14-C15-N16-N17 63°; C15-N16-N17-H40 -92°; hydrogen bond N12-H···O23 2.01 Å, 5.84
4: C1-Si2-C5-N6 119°; C9-C10-C11-N12 22°; C10-C11-N12-H35 -175°; C14-C15-N16-N17 -76°; C15-N16-N17-H40 80°, 6.33
5: C1-Si2-C5-N6 -136°; C9-C10-C11-N12 -12°; C10-C11-N12-H35 -170°; C14-C15-N16-N17 179°; C15-N16-N17-H40 -168°; hydrogen bond N17-H···N19 2.22 Å, 10.80

## C#CCCC(C=O)C=O

1: C2-C3-C4-C5 -60°; C3-C4-C5-C6 164°; C4-C5-C6-O7 121°; C4-C5-C8-O9 -1°, 0.00
2: C2-C3-C4-C5 59°; C3-C4-C5-C6 -165°; C4-C5-C6-O7 3°; C4-C5-C8-O9 2°, 1.05
3: C2-C3-C4-C5 -58°; C3-C4-C5-C6 -158°; C4-C5-C6-O7 1°; C4-C5-C8-O9 -164°, 2.61
4: C2-C3-C4-C5 -50°; C3-C4-C5-C6 -52°; C4-C5-C6-O7 -24°; C4-C5-C8-O9 -165°, 3.31
5: C2-C3-C4-C5 -177°; C3-C4-C5-C6 60°; C4-C5-C6-O7 -125°; C4-C5-C8-O9 -9°, 6.57

17
C#CCCC(C=O)C=O conformer 1, 0.00 kJ/mol
C 1.7123 -2.2812 -1.1491
C 0.6186 -1.7748 -1.1092
C -0.6848 -1.1172 -1.0401
C -0.5602 0.3767 -0.7271
C 0.1193 0.6480 0.6118
C 0.5624 2.0902 0.6938
O 0.1957 2.8666 1.5406
C -0.7395 0.3055 1.8080
O -1.8615 -0.1289 1.7187
H 2.6642 -2.7488 -1.1962
H -1.1992 -1.2426 -1.9928
H -1.2975 -1.5989 -0.2791
H -1.5561 0.8186 -0.7144
H 0.0131 0.8591 -1.5210
H 1.0348 0.0430 0.6722
H 1.2529 2.4096 -0.1070
H -0.2746 0.4750 2.7910

17
C#CCCC(C=O)C=O conformer 2, 1.05 kJ/mol
C 2.4704 -0.6554 1.6717
C 1.5015 -1.1083 1.1145
C 0.3054 -1.6018 0.4330
C -0.7945 -0.5387 0.3572
C -0.3480 0.7135 -0.3699
C -1.2650 1.8995 -0.1482
O -2.2260 1.8799 0.5766
C -0.1593 0.5303 -1.8603
O -0.3727 -0.5012 -2.4457
H 3.3302 -0.2805 2.1686
H -0.0747 -2.4725 0.9670
H 0.5709 -1.9339 -0.5700
H -1.6599 -0.9598 -0.1529
H -1.1108 -0.2612 1.3611
H 0.6329 1.0481 0.0023
H -0.9941 2.8186 -0.6984
H 0.1936 1.4234 -2.4064

17
C#CCCC(C=O)C=O conformer 3, 2.61 kJ/mol
C -0.6826 -2.6216 1.0659
C -1.0357 -1.4692 1.0672
C -1.4233 -0.0594 1.0387
C -0.8326 0.6948 -0.1541
C 0.6838 0.6346 -0.1977
C 1.2938 1.7699 -1.0085
O 0.6505 2.6374 -1.5405
C 1.2448 -0.6485 -0.7898
O 2.3921 -0.9867 -0.6432
H -0.3736 -3.6374 1.0736
H -1.0942 0.4139 1.9658
H -2.5105 0.0134 1.0157
H -1.1448 1.7368 -0.1104
H -1.2368 0.2908 -1.0844
H 1.1270 0.7202 0.8001
H 2.3931 1.7385 -1.0791
H 0.5491 -1.2275 -1.4193

17
C#CCCC(C=O)C=O conformer 4, 3.31 kJ/mol
C -0.4673 2.5522 0.3520
C -0.0683 1.7479 -0.4530
C 0.4136 0.7297 -1.3837
C -0.1899 -0.6544 -1.1136
C -0.0932 -1.1105 0.3393
C 1.3018 -1.0206 0.9240
O 2.2965 -1.0363 0.2401
C -1.1182 -0.4779 1.2650
O -1.0313 -0.5190 2.4670
H -0.8165 3.2644 1.0579
H 0.1743 1.0300 -2.4036
H 1.4982 0.6716 -1.3103
H 0.3187 -1.3747 -1.7515
H -1.2433 -0.6546 -1.4006
H -0.3412 -2.1803 0.3808
H 1.3533 -0.9536 2.0199
H -1.9870 -0.0138 0.7704